Distorted molecules, calculated positions (Å) and forces (eV/Å, ±0.009). Atoms in the order of the SMILES, hydrogens last

CC(=O)Nc1ccc(C(C)(C)C)o1

Energy above the relaxed shape: 0.78 eV

atom x y z Fx Fy Fz
C1 2.06 -3.48 2.87 2.02 1.43 2.83
C2 1.56 -2.06 2.77 -1.43 1.82 1.62
O3 1.47 -1.24 3.70 0.84 -1.49 -0.68
N4 1.02 -1.70 1.58 0.95 -3.81 -3.56
C5 0.51 -0.50 1.19 -0.09 1.78 1.55
C6 0.28 0.67 1.88 -0.35 -1.32 -2.70
C7 -0.32 1.50 0.87 -0.33 2.38 2.23
C8 -0.42 0.87 -0.28 0.85 -2.07 -1.02
C9 -0.91 1.19 -1.65 1.61 -0.21 0.44
C10 -1.98 0.23 -2.01 -1.89 -1.17 -0.90
C11 -1.40 2.62 -1.67 -1.17 -0.96 0.36
C12 0.29 1.02 -2.65 -1.46 -0.26 -0.65
O13 0.15 -0.43 -0.08 -0.83 0.59 -1.25
H14 3.19 -3.39 3.02 -1.40 -0.33 -0.38
H15 1.69 -3.90 3.82 0.13 0.24 -0.73
H16 1.83 -4.09 2.06 -0.37 -1.04 -1.48
H17 1.13 -2.43 0.77 -0.41 2.15 2.14
H18 0.48 0.84 2.87 0.33 0.39 1.78
H19 -0.66 2.53 1.07 0.18 -0.62 -0.25
H20 -1.69 -0.84 -2.00 0.26 0.54 0.10
H21 -2.39 0.41 -3.02 0.32 0.07 0.48
H22 -2.85 0.28 -1.32 0.36 0.17 -0.11
H23 -0.66 3.31 -1.39 1.29 0.94 0.22
H24 -2.23 2.78 -0.97 0.00 -0.24 -0.06
H25 -1.76 2.84 -2.64 -0.24 0.35 -0.84
H26 0.67 -0.02 -2.67 -0.32 0.76 0.00
H27 -0.13 1.31 -3.66 0.53 -0.45 0.64
H28 1.07 1.71 -2.42 0.60 0.33 0.20

CC(=O)NC[C@H]1CO1

Energy above the relaxed shape: 0.27 eV

atom x y z Fx Fy Fz
C1 0.34 0.02 -2.60 0.00 0.00 -0.03
C2 0.24 0.74 -1.28 -0.01 0.01 0.02
O3 -0.27 1.84 -1.18 0.01 -0.01 -0.01
N4 0.79 0.08 -0.22 -0.01 0.00 -0.01
C5 0.72 0.60 1.12 -0.22 0.03 -0.11
C6 -0.25 -0.17 1.99 -1.04 -0.69 0.01
C7 -1.49 -0.85 1.49 5.08 1.18 -3.84
O8 -0.25 -1.58 1.80 -0.74 0.36 0.22
H9 1.03 0.58 -3.24 0.00 0.00 0.00
H10 -0.63 0.03 -3.08 0.00 0.00 0.01
H11 0.70 -1.00 -2.51 0.00 0.00 0.01
H12 1.07 -0.88 -0.34 0.00 -0.01 0.00
H13 1.70 0.57 1.58 -0.02 -0.04 0.04
H14 0.40 1.64 1.05 0.02 0.01 -0.01
H15 -0.28 0.14 3.02 0.14 -0.01 0.06
H16 -1.61 -0.78 0.37 -0.29 -0.14 1.32
H17 -2.28 -1.01 2.07 -2.90 -0.69 2.31

NC(=O)/C=C\Cc1ccc(C(F)(F)F)cc1

Energy above the relaxed shape: 0.68 eV

atom x y z Fx Fy Fz
N1 -0.29 2.97 -3.66 1.65 -0.42 0.98
C2 -0.30 2.39 -2.39 -1.39 0.17 -1.18
O3 -1.36 2.14 -1.79 1.65 0.55 -0.97
C4 1.05 2.05 -1.93 0.20 -0.47 1.76
C5 1.30 1.74 -0.63 2.72 0.04 -2.36
C6 0.40 1.70 0.48 -0.55 0.23 2.90
C7 0.10 0.29 0.89 0.43 -0.79 0.10
C8 0.82 -0.40 1.89 0.81 3.43 -0.26
C9 0.57 -1.67 2.21 -0.03 -3.74 1.32
C10 -0.39 -2.42 1.54 -1.69 2.17 -2.55
C11 -0.72 -3.84 1.76 1.66 0.87 2.39
F12 -0.45 -4.59 0.77 0.25 -1.40 -2.57
F13 -1.97 -4.01 2.10 -1.88 -0.19 0.26
F14 0.02 -4.32 2.78 0.24 -0.12 0.69
C15 -1.15 -1.76 0.49 2.04 0.03 1.71
C16 -0.85 -0.42 0.19 -1.21 -1.37 -0.02
H17 0.59 3.30 -4.09 -1.10 -0.44 0.69
H18 -1.13 3.32 -4.01 -1.02 0.39 -0.41
H19 1.88 2.03 -2.63 -0.22 0.08 -0.07
H20 2.38 1.48 -0.42 -1.20 0.24 -0.12
H21 -0.52 2.21 0.28 -0.30 0.19 -0.18
H22 0.87 2.17 1.38 -0.18 -0.10 -0.75
H23 1.58 0.16 2.45 -0.30 -0.25 -0.26
H24 1.11 -2.21 3.01 -0.25 0.69 -0.54
H25 -1.90 -2.33 -0.02 -0.31 0.01 -0.30
H26 -1.43 0.07 -0.57 0.00 0.21 -0.26